Electron affinities of radicals, computed (gas phase, 298.15 K, machine-learned potential, ±1.8 kJ/mol)

| radical | anion | electron affinity (kJ/mol) |
| --- | --- | --- |
| CC(=C[NH])C1CC1 | CC(=C[NH-])C1CC1 | 98 |
| [CH2]C(=O)C(=O)C=CC=C | C=CC=CC(=O)C([CH2-])=O | 227 |
| CS(=O)(=O)CO[O] | CS(=O)(=O)CO[O-] | 231 |
| [CH2]S(=O)(=O)COO | [CH2-]S(=O)(=O)COO | 265 |
| [C]#Cc1ccc(C=O)s1 | [C-]#Cc1ccc(C=O)s1 | 355 |